# Effects of one substituent (computed, isolated molecules, 298.15 K, from a machine-learned potential, ±0.5 kcal/mol)

## Bond dissociation enthalpy

| substituent | molecule | product | bond dissociation enthalpy (kcal/mol) |
| --- | --- | --- | --- |
| 2-oxopropyl | CC(=O)CCc1cccc(C#N)c1 | CC(=O)CCc1[c]c(C#N)ccc1 + [H] | 114.0 |
| carboxymethyl | N#Cc1cccc(CCC(=O)O)c1 | N#Cc1[c]c(CCC(=O)O)ccc1 + [H] | 114.1 |
| benzyl | N#Cc1cccc(CCc2ccccc2)c1 | N#Cc1[c]c(CCc2ccccc2)ccc1 + [H] | 114.3 |
| trimethylsilyl | C[Si](C)(C)Cc1cccc(C#N)c1 | C[Si](C)(C)Cc1[c]c(C#N)ccc1 + [H] | 114.3 |
| amino | N#Cc1cccc(CN)c1 | N#Cc1[c]c(CN)ccc1 + [H] | 114.3 |
| hydroxy | N#Cc1cccc(CO)c1 | N#Cc1[c]c(CO)ccc1 + [H] | 114.3 |
| methyl | CCc1cccc(C#N)c1 | CCc1[c]c(C#N)ccc1 + [H] | 114.3 |
| H | Cc1cccc(C#N)c1 | Cc1[c]c(C#N)ccc1 + [H] | 114.3 |
| 4-fluorophenyl | N#Cc1cccc(Cc2ccc(F)cc2)c1 | N#Cc1[c]c(Cc2ccc(F)cc2)ccc1 + [H] | 114.4 |
| acetoxy | CC(=O)OCc1cccc(C#N)c1 | CC(=O)OCc1[c]c(C#N)ccc1 + [H] | 114.7 |
| bromo | N#Cc1cccc(CBr)c1 | N#Cc1[c]c(CBr)ccc1 + [H] | 115.0 |
| chloro | N#Cc1cccc(CCl)c1 | N#Cc1[c]c(CCl)ccc1 + [H] | 115.0 |

## Deprotonation enthalpy

| substituent | molecule | product | deprotonation enthalpy (kcal/mol) |
| --- | --- | --- | --- |
| methylsulfonyl | CS(=O)(=O)C(S)NC(=O)c1ccccc1 | CS(=O)(=O)C(S)[N-]C(=O)c1ccccc1 | 331.0 |
| chloro | O=C(NC(S)Cl)c1ccccc1 | O=C([N-]C(S)Cl)c1ccccc1 | 335.4 |
| fluoro | O=C(NC(F)S)c1ccccc1 | O=C([N-]C(F)S)c1ccccc1 | 336.6 |
| acetamido | CC(=O)NC(S)NC(=O)c1ccccc1 | CC(=O)NC(S)[N-]C(=O)c1ccccc1 | 336.7 |
| hydroxy | O=C(NC(O)S)c1ccccc1 | O=C([N-]C(O)S)c1ccccc1 | 337.2 |
| acetyl | CC(=O)C(S)NC(=O)c1ccccc1 | CC(=O)C(S)[N-]C(=O)c1ccccc1 | 338.7 |
| methoxy | COC(S)NC(=O)c1ccccc1 | COC(S)[N-]C(=O)c1ccccc1 | 339.0 |
| ethynyl | C#CC(S)NC(=O)c1ccccc1 | C#CC(S)[N-]C(=O)c1ccccc1 | 340.2 |
| benzyl | O=C(NC(S)Cc1ccccc1)c1ccccc1 | O=C([N-]C(S)Cc1ccccc1)c1ccccc1 | 341.6 |
| tert-butyl | CC(C)(C)C(S)NC(=O)c1ccccc1 | CC(C)(C)C(S)[N-]C(=O)c1ccccc1 | 341.7 |
| cyclopropyl | O=C(NC(S)C1CC1)c1ccccc1 | O=C([N-]C(S)C1CC1)c1ccccc1 | 342.3 |
| H | O=C(NCS)c1ccccc1 | O=C([N-]CS)c1ccccc1 | 344.9 |

## Proton affinity

| substituent | molecule | product | proton affinity (kcal/mol) |
| --- | --- | --- | --- |
| H | CN(C)CC(O)C#N | CN(C)CC(O)C#[NH+] | 190.5 |
| chloromethyl | CN(C)CC(O)(C#N)CCl | CN(C)CC(O)(C#[NH+])CCl | 192.0 |
| 4-chlorophenyl | CN(C)CC(O)(C#N)c1ccc(Cl)cc1 | CN(C)CC(O)(C#[NH+])c1ccc(Cl)cc1 | 193.6 |
| 4-fluorophenyl | CN(C)CC(O)(C#N)c1ccc(F)cc1 | CN(C)CC(O)(C#[NH+])c1ccc(F)cc1 | 193.8 |
| methylthio | CSC(O)(C#N)CN(C)C | CSC(O)(C#[NH+])CN(C)C | 194.0 |
| 2-thienyl | CN(C)CC(O)(C#N)c1cccs1 | CN(C)CC(O)(C#[NH+])c1cccs1 | 194.5 |
| methoxymethyl | COCC(O)(C#N)CN(C)C | COCC(O)(C#[NH+])CN(C)C | 197.1 |
| 4-methoxyphenyl | COc1ccc(C(O)(C#N)CN(C)C)cc1 | COc1ccc(C(O)(C#[NH+])CN(C)C)cc1 | 198.0 |
| 4-aminophenyl | CN(C)CC(O)(C#N)c1ccc(N)cc1 | CN(C)CC(O)(C#[NH+])c1ccc(N)cc1 | 199.4 |